## Tautomers, calculated (isolated molecules, 298.15 K, ±3 kJ/mol)

tautomer A,tautomer B,ΔH (A to B) (kJ/mol),ΔG (A to B) (kJ/mol),B at equilibrium (%)
CN(c1cc2ccccc2cn1)c1n[nH]c2ccccc12,CN(c1cc2ccccc2cn1)c1[nH]nc2ccccc12,22,25,<1
CN(c1ccc2cn[nH]c2c1)c1ccccn1,CN(c1ccc2c[nH]nc2c1)c1ccccn1,18,17,<1